## Computed vibrations of C=CC[C@H](C=C)OC/C=C/CC, C11H18O (gas phase, harmonic)

Frequencies (harmonic, cm-1): 18, 35, 60, 71, 83, 97, 127, 164, 180, 213, 251, 295, 306, 348, 385, 412, 438, 462, 523, 567, 668, 757, 791, 825, 848, 884, 908, 934, 943, 948, 979, 995, 1012, 1025, 1030, 1036, 1057, 1088, 1100, 1128, 1146, 1181, 1193, 1264, 1268, 1291, 1308, 1314, 1321, 1327, 1338, 1364, 1370, 1372, 1407, 1413, 1456, 1467, 1479, 1491, 1499, 1506, 1513, 1689, 1692, 1723, 3012, 3027, 3033, 3037, 3038, 3077, 3090, 3094, 3112, 3120, 3122, 3136, 3140, 3142, 3163, 3171, 3231, 3233
Zero-point energy: 166.3 kcal/mol
Entropy at 298.15 K (vibrations below 60 cm^-1 counted as 60): 505.9 J/(mol K)
Rotational constants (GHz): 1.653, 0.411, 0.384